Proton affinities, computed (gas phase, 298.15 K, ±2 kJ/mol):

**CS(=O)(=O)CCCCO[N+](=O)[O-]**

ion formed	atom	proton affinity (kJ/mol)
CS(=O)(=[OH+])CCCCO[N+](=O)[O-]	O	851

**CS(=O)(=O)c1cccc2cc(CN)[nH]c12**

ion formed	atom	proton affinity (kJ/mol)
CS(=O)(=O)c1cccc2cc(C[NH3+])[nH]c12	N	903
CS(=O)(=[OH+])c1cccc2cc(CN)[nH]c12	O	849

**NCc1ccc2cc(N)oc2c1**

ion formed	atom	proton affinity (kJ/mol)
Nc1cc2ccc(C[NH3+])cc2o1	N	947
NCc1ccc2cc([NH3+])oc2c1	N	858

**CCC1CCN(C#N)CC1**

ion formed	atom	proton affinity (kJ/mol)
CCC1CCN(C#[NH+])CC1	N	880
CCC1CC[NH+](C#N)CC1	N	823

**O=[N+]([O-])c1coc(C2CC2)n1**

ion formed	atom	proton affinity (kJ/mol)
O=[N+]([O-])c1coc(C2CC2)[nH+]1	N	862

**CNC1(C#N)CC(C)CC1C**

ion formed	atom	proton affinity (kJ/mol)
C[NH2+]C1(C#N)CC(C)CC1C	N	906
CNC1(C#[NH+])CC(C)CC1C	N	823

**OB(O)C1CCCC1O**

ion formed	atom	proton affinity (kJ/mol)
OB(O)C1CCCC1[OH2+]	O	830